# Conformers of CC(C)(C)[C@@H]1CC[C@H](C(N)=O)[C@H](C(C)(C)C)C1 (calculated, isolated molecules, atoms numbered as in the SMILES, hydrogens last, from a machine-learned potential, ±0.004 eV)

| conformer | shape | ΔE (eV) |
| --- | --- | --- |
| 1 | C1-C2-C5-C6 -53°; C7-C8-C9-N10 111°; C8-C9-N10-H33 -172°; C8-C12-C13-C14 162°; C2 on C5 equatorial; C9 on C8 axial; C13 on C12 equatorial | 0.000 |
| 2 | C1-C2-C5-C6 -54°; C7-C8-C9-N10 -54°; C8-C9-N10-H33 -176°; C8-C12-C13-C14 161°; C2 on C5 equatorial; C9 on C8 axial; C13 on C12 equatorial | 0.103 |